Geometry and vibrations of C#C[C@@H](C=C)C[C@H](C=C)CC#N, C11H13N (computed, gas phase, Å, at the energy minimum)

25
C11H13N
C -3.140 1.159 -1.072
H -0.935 -1.229 -0.037
C 1.534 -2.148 0.498
C 0.812 -0.221 1.881
C 1.017 1.627 -2.009
C 0.567 0.196 2.986
C 1.077 -0.711 0.528
H 1.397 -2.611 2.548
H -3.923 1.174 -1.816
C 0.320 1.931 -0.758
H 1.962 -3.977 1.431
H 1.058 1.998 0.040
C -1.873 0.919 -1.405
H 0.125 -0.852 -1.387
N 1.552 1.338 -2.992
H -0.152 2.908 -0.853
C -0.743 0.868 -0.421
C 1.634 -2.955 1.550
H 0.362 0.557 3.963
C -0.157 -0.545 -0.377
H 1.780 -2.514 -0.492
H -1.126 1.120 0.570
H -1.614 0.734 -2.443
H -3.425 1.341 -0.044
H 1.890 -0.108 0.109

Harmonic vibrations (cm^-1): 40, 48, 66, 87, 96, 126, 162, 188, 217, 277, 304, 331, 366, 382, 401, 457, 529, 614, 632, 648, 657, 665, 720, 796, 837, 898, 935, 946, 948, 963, 998, 1016, 1024, 1030, 1075, 1120, 1129, 1174, 1199, 1256, 1278, 1300, 1323, 1327, 1339, 1369, 1371, 1397, 1449, 1467, 1484, 1489, 1693, 1695, 2170, 2293, 3017, 3039, 3061, 3069, 3096, 3114, 3138, 3146, 3150, 3161, 3238, 3248, 3460
Zero-point energy: 129.7 kcal/mol
Entropy at 298.15 K (vibrations below 60 cm^-1 counted as 60): 482.2 J/(mol K)
Rotational constants (GHz): 1.175, 0.595, 0.509